Conformers (calculated, gas phase, atoms numbered as in the SMILES, hydrogens last, ±0.1 kcal/mol)

**C=C[C@H](O/C=C/C1CC1)c1ccc(Cl)cc1**

conformer: shape | energy above the lowest (kcal/mol)
1: C1-C2-C3-O4 129°; C2-C3-O4-C5 163°; C3-O4-C5-C6 4°; C5-C6-C7-C8 -142°; C2-C3-C10-C11 -91° | 0.00
2: C1-C2-C3-O4 -124°; C2-C3-O4-C5 165°; C3-O4-C5-C6 5°; C5-C6-C7-C8 -143°; C2-C3-C10-C11 93° | 0.20
3: C1-C2-C3-O4 -123°; C2-C3-O4-C5 165°; C3-O4-C5-C6 3°; C5-C6-C7-C8 100°; C2-C3-C10-C11 -86° | 0.73
4: C1-C2-C3-O4 -131°; C2-C3-O4-C5 77°; C3-O4-C5-C6 1°; C5-C6-C7-C8 -28°; C2-C3-C10-C11 136° | 1.62
5: C1-C2-C3-O4 -124°; C2-C3-O4-C5 165°; C3-O4-C5-C6 5°; C5-C6-C7-C8 32°; C2-C3-C10-C11 -89° | 2.66

**C=C[C@H](O/C=C/C1CCC1)c1ccc(Cl)cc1**

1: C1-C2-C3-O4 131°; C2-C3-O4-C5 163°; C3-O4-C5-C6 3°; C5-C6-C7-C8 129°; C2-C3-C11-C12 -91° | 0.00
2: C1-C2-C3-O4 -124°; C2-C3-O4-C5 166°; C3-O4-C5-C6 4°; C5-C6-C7-C8 132°; C2-C3-C11-C12 -88° | 0.22
3: C1-C2-C3-O4 -2°; C2-C3-O4-C5 166°; C3-O4-C5-C6 1°; C5-C6-C7-C8 -13°; C2-C3-C11-C12 -95° | 1.01
4: C1-C2-C3-O4 0°; C2-C3-O4-C5 167°; C3-O4-C5-C6 3°; C5-C6-C7-C8 133°; C2-C3-C11-C12 -95° | 1.30

**C=C[C@H](O/C=C/C1CCC1)c1ccc(N)cc1**

1: C1-C2-C3-O4 132°; C2-C3-O4-C5 164°; C3-O4-C5-C6 3°; C5-C6-C7-C8 -125°; C2-C3-C11-C12 -95° | 0.00
2: C1-C2-C3-O4 -124°; C2-C3-O4-C5 167°; C3-O4-C5-C6 3°; C5-C6-C7-C8 -126°; C2-C3-C11-C12 -94° | 0.35
3: C1-C2-C3-O4 5°; C2-C3-O4-C5 82°; C3-O4-C5-C6 -9°; C5-C6-C7-C8 -131°; C2-C3-C11-C12 -140° | 1.08
4: C1-C2-C3-O4 -123°; C2-C3-O4-C5 68°; C3-O4-C5-C6 175°; C5-C6-C7-C8 -128°; C2-C3-C11-C12 -98° | 2.00

**C=C[C@H](O/C=C\C1CCC1)c1ccc(N)cc1**

1: C1-C2-C3-O4 134°; C2-C3-O4-C5 169°; C3-O4-C5-C6 176°; C5-C6-C7-C8 128°; C2-C3-C11-C12 -103° | 0.00
2: C1-C2-C3-O4 1°; C2-C3-O4-C5 172°; C3-O4-C5-C6 142°; C5-C6-C7-C8 -124°; C2-C3-C11-C12 64° | 0.08
3: C1-C2-C3-O4 2°; C2-C3-O4-C5 172°; C3-O4-C5-C6 168°; C5-C6-C7-C8 124°; C2-C3-C11-C12 -118° | 0.13
4: C1-C2-C3-O4 -123°; C2-C3-O4-C5 173°; C3-O4-C5-C6 178°; C5-C6-C7-C8 131°; C2-C3-C11-C12 85° | 0.44
5: C1-C2-C3-O4 -123°; C2-C3-O4-C5 71°; C3-O4-C5-C6 -161°; C5-C6-C7-C8 -123°; C2-C3-C11-C12 -47° | 0.65